## Bond strengths, calculated (isolated molecules, 298.15 K, some bonds left out, from a machine-learned potential, ±0.03 eV)

### NC(=O)C(Cl)NC(=O)c1ccccc1

{"bond": "C-N", "radicals_formed": "[NH2] + O=[C]C(Cl)NC(=O)c1ccccc1", "bond_dissociation_enthalpy_ev": 4.510}
{"bond": "C-C", "radicals_formed": "N[C]=O + O=C(N[CH]Cl)c1ccccc1", "bond_dissociation_enthalpy_ev": 3.572}
{"bond": "C-Cl", "radicals_formed": "NC(=O)[CH]NC(=O)c1ccccc1 + [Cl]", "bond_dissociation_enthalpy_ev": 2.938}
{"bond": "C-N", "radicals_formed": "NC(=O)[CH]Cl + [NH]C(=O)c1ccccc1", "bond_dissociation_enthalpy_ev": 3.865}
{"bond": "C-N", "radicals_formed": "[NH]C(Cl)C(N)=O + O=[C]c1ccccc1", "bond_dissociation_enthalpy_ev": 4.232}
{"bond": "C-C", "radicals_formed": "NC(=O)C(Cl)N[C]=O + [c]1ccccc1", "bond_dissociation_enthalpy_ev": 4.478}
{"bond": "N-H", "radicals_formed": "[NH]C(=O)C(Cl)NC(=O)c1ccccc1 + [H]", "bond_dissociation_enthalpy_ev": 4.975}
{"bond": "C-H", "radicals_formed": "NC(=O)[C](Cl)NC(=O)c1ccccc1 + [H]", "bond_dissociation_enthalpy_ev": 3.846}
{"bond": "N-H", "radicals_formed": "NC(=O)C(Cl)[N]C(=O)c1ccccc1 + [H]", "bond_dissociation_enthalpy_ev": 4.715}
{"bond": "C-H", "radicals_formed": "NC(=O)C(Cl)NC(=O)c1[c]cccc1 + [H]", "bond_dissociation_enthalpy_ev": 4.827}
{"bond": "C-H", "radicals_formed": "NC(=O)C(Cl)NC(=O)c1c[c]ccc1 + [H]", "bond_dissociation_enthalpy_ev": 4.898}
{"bond": "C-H", "radicals_formed": "NC(=O)C(Cl)NC(=O)c1cc[c]cc1 + [H]", "bond_dissociation_enthalpy_ev": 4.898}

### NC(=O)C(NC(=O)c1ccccc1)C(=O)O

{"bond": "C-N", "radicals_formed": "[NH2] + O=[C]C(NC(=O)c1ccccc1)C(=O)O", "bond_dissociation_enthalpy_ev": 4.638}
{"bond": "C-C", "radicals_formed": "N[C]=O + O=C(O)[CH]NC(=O)c1ccccc1", "bond_dissociation_enthalpy_ev": 3.201}
{"bond": "C-N", "radicals_formed": "NC(=O)[CH]C(=O)O + [NH]C(=O)c1ccccc1", "bond_dissociation_enthalpy_ev": 3.919}
{"bond": "C-N", "radicals_formed": "[NH]C(C(N)=O)C(=O)O + O=[C]c1ccccc1", "bond_dissociation_enthalpy_ev": 4.168}
{"bond": "C-C", "radicals_formed": "NC(=O)C(N[C]=O)C(=O)O + [c]1ccccc1", "bond_dissociation_enthalpy_ev": 4.527}
{"bond": "C-C", "radicals_formed": "NC(=O)[CH]NC(=O)c1ccccc1 + O=[C]O", "bond_dissociation_enthalpy_ev": 3.408}
{"bond": "C-O", "radicals_formed": "NC(=O)C([C]=O)NC(=O)c1ccccc1 + [OH]", "bond_dissociation_enthalpy_ev": 4.889}
{"bond": "N-H", "radicals_formed": "[NH]C(=O)C(NC(=O)c1ccccc1)C(=O)O + [H]", "bond_dissociation_enthalpy_ev": 4.986}
{"bond": "C-H", "radicals_formed": "NC(=O)[C](NC(=O)c1ccccc1)C(=O)O + [H]", "bond_dissociation_enthalpy_ev": 3.537}
{"bond": "N-H", "radicals_formed": "NC(=O)C([N]C(=O)c1ccccc1)C(=O)O + [H]", "bond_dissociation_enthalpy_ev": 4.784}
{"bond": "C-H", "radicals_formed": "NC(=O)C(NC(=O)c1[c]cccc1)C(=O)O + [H]", "bond_dissociation_enthalpy_ev": 4.838}
{"bond": "C-H", "radicals_formed": "NC(=O)C(NC(=O)c1c[c]ccc1)C(=O)O + [H]", "bond_dissociation_enthalpy_ev": 4.902}
{"bond": "C-H", "radicals_formed": "NC(=O)C(NC(=O)c1cc[c]cc1)C(=O)O + [H]", "bond_dissociation_enthalpy_ev": 4.902}
{"bond": "O-H", "radicals_formed": "NC(=O)C(NC(=O)c1ccccc1)C([O])=O + [H]", "bond_dissociation_enthalpy_ev": 4.940}

### NC(=O)C(NC(=O)c1ccccc1)C(N)=O

{"bond": "C-N", "radicals_formed": "[NH2] + NC(=O)C([C]=O)NC(=O)c1ccccc1", "bond_dissociation_enthalpy_ev": 4.525}
{"bond": "C-C", "radicals_formed": "N[C]=O + NC(=O)[CH]NC(=O)c1ccccc1", "bond_dissociation_enthalpy_ev": 3.270}
{"bond": "C-N", "radicals_formed": "NC(=O)[CH]C(N)=O + [NH]C(=O)c1ccccc1", "bond_dissociation_enthalpy_ev": 3.949}
{"bond": "C-N", "radicals_formed": "[NH]C(C(N)=O)C(N)=O + O=[C]c1ccccc1", "bond_dissociation_enthalpy_ev": 4.145}
{"bond": "C-C", "radicals_formed": "NC(=O)C(N[C]=O)C(N)=O + [c]1ccccc1", "bond_dissociation_enthalpy_ev": 4.455}
{"bond": "N-H", "radicals_formed": "[NH]C(=O)C(NC(=O)c1ccccc1)C(N)=O + [H]", "bond_dissociation_enthalpy_ev": 4.947}
{"bond": "C-H", "radicals_formed": "NC(=O)[C](NC(=O)c1ccccc1)C(N)=O + [H]", "bond_dissociation_enthalpy_ev": 3.587}
{"bond": "N-H", "radicals_formed": "NC(=O)C([N]C(=O)c1ccccc1)C(N)=O + [H]", "bond_dissociation_enthalpy_ev": 4.744}
{"bond": "C-H", "radicals_formed": "NC(=O)C(NC(=O)c1[c]cccc1)C(N)=O + [H]", "bond_dissociation_enthalpy_ev": 4.841}
{"bond": "C-H", "radicals_formed": "NC(=O)C(NC(=O)c1c[c]ccc1)C(N)=O + [H]", "bond_dissociation_enthalpy_ev": 4.897}
{"bond": "C-H", "radicals_formed": "NC(=O)C(NC(=O)c1cc[c]cc1)C(N)=O + [H]", "bond_dissociation_enthalpy_ev": 4.898}

### NC(=O)C(NC(=O)c1ccccc1)C1CC1

{"bond": "C-N", "radicals_formed": "[NH2] + O=[C]C(NC(=O)c1ccccc1)C1CC1", "bond_dissociation_enthalpy_ev": 4.429}
{"bond": "C-C", "radicals_formed": "N[C]=O + O=C(N[CH]C1CC1)c1ccccc1", "bond_dissociation_enthalpy_ev": 3.553}
{"bond": "C-N", "radicals_formed": "NC(=O)[CH]C1CC1 + [NH]C(=O)c1ccccc1", "bond_dissociation_enthalpy_ev": 3.854}
{"bond": "C-N", "radicals_formed": "[NH]C(C(N)=O)C1CC1 + O=[C]c1ccccc1", "bond_dissociation_enthalpy_ev": 4.229}
{"bond": "C-C", "radicals_formed": "NC(=O)C(N[C]=O)C1CC1 + [c]1ccccc1", "bond_dissociation_enthalpy_ev": 4.431}
{"bond": "C-C", "radicals_formed": "NC(=O)[CH]NC(=O)c1ccccc1 + [CH]1CC1", "bond_dissociation_enthalpy_ev": 3.664}
{"bond": "N-H", "radicals_formed": "[NH]C(=O)C(NC(=O)c1ccccc1)C1CC1 + [H]", "bond_dissociation_enthalpy_ev": 4.961}
{"bond": "C-H", "radicals_formed": "NC(=O)[C](NC(=O)c1ccccc1)C1CC1 + [H]", "bond_dissociation_enthalpy_ev": 3.731}
{"bond": "N-H", "radicals_formed": "NC(=O)C([N]C(=O)c1ccccc1)C1CC1 + [H]", "bond_dissociation_enthalpy_ev": 4.656}
{"bond": "C-H", "radicals_formed": "NC(=O)C(NC(=O)c1[c]cccc1)C1CC1 + [H]", "bond_dissociation_enthalpy_ev": 4.821}
{"bond": "C-H", "radicals_formed": "NC(=O)C(NC(=O)c1c[c]ccc1)C1CC1 + [H]", "bond_dissociation_enthalpy_ev": 4.894}
{"bond": "C-H", "radicals_formed": "NC(=O)C(NC(=O)c1cc[c]cc1)C1CC1 + [H]", "bond_dissociation_enthalpy_ev": 4.892}
{"bond": "C-H", "radicals_formed": "NC(=O)C(NC(=O)c1ccccc1)[C]1CC1 + [H]", "bond_dissociation_enthalpy_ev": 4.635}
{"bond": "C-H", "radicals_formed": "NC(=O)C(NC(=O)c1ccccc1)C1[CH]C1 + [H]", "bond_dissociation_enthalpy_ev": 4.728}

### NC(=O)C(O)NC(=O)c1ccccc1

{"bond": "C-N", "radicals_formed": "[NH2] + O=[C]C(O)NC(=O)c1ccccc1", "bond_dissociation_enthalpy_ev": 4.629}
{"bond": "C-C", "radicals_formed": "N[C]=O + O=C(N[CH]O)c1ccccc1", "bond_dissociation_enthalpy_ev": 3.654}
{"bond": "C-O", "radicals_formed": "NC(=O)[CH]NC(=O)c1ccccc1 + [OH]", "bond_dissociation_enthalpy_ev": 3.757}
{"bond": "C-N", "radicals_formed": "NC(=O)[CH]O + [NH]C(=O)c1ccccc1", "bond_dissociation_enthalpy_ev": 3.807}
{"bond": "C-N", "radicals_formed": "[NH]C(O)C(N)=O + O=[C]c1ccccc1", "bond_dissociation_enthalpy_ev": 4.235}
{"bond": "C-C", "radicals_formed": "NC(=O)C(O)N[C]=O + [c]1ccccc1", "bond_dissociation_enthalpy_ev": 4.491}
{"bond": "N-H", "radicals_formed": "[NH]C(=O)C(O)NC(=O)c1ccccc1 + [H]", "bond_dissociation_enthalpy_ev": 5.066}
{"bond": "C-H", "radicals_formed": "NC(=O)[C](O)NC(=O)c1ccccc1 + [H]", "bond_dissociation_enthalpy_ev": 3.520}
{"bond": "O-H", "radicals_formed": "NC(=O)C([O])NC(=O)c1ccccc1 + [H]", "bond_dissociation_enthalpy_ev": 4.773}
{"bond": "N-H", "radicals_formed": "NC(=O)C(O)[N]C(=O)c1ccccc1 + [H]", "bond_dissociation_enthalpy_ev": 4.734}
{"bond": "C-H", "radicals_formed": "NC(=O)C(O)NC(=O)c1[c]cccc1 + [H]", "bond_dissociation_enthalpy_ev": 4.820}
{"bond": "C-H", "radicals_formed": "NC(=O)C(O)NC(=O)c1c[c]ccc1 + [H]", "bond_dissociation_enthalpy_ev": 4.900}
{"bond": "C-H", "radicals_formed": "NC(=O)C(O)NC(=O)c1cc[c]cc1 + [H]", "bond_dissociation_enthalpy_ev": 4.901}

### NC(=O)C(S)NC(=O)c1ccccc1

{"bond": "C-N", "radicals_formed": "[NH2] + O=[C]C(S)NC(=O)c1ccccc1", "bond_dissociation_enthalpy_ev": 4.501}
{"bond": "C-C", "radicals_formed": "N[C]=O + O=C(N[CH]S)c1ccccc1", "bond_dissociation_enthalpy_ev": 3.503}
{"bond": "C-S", "radicals_formed": "NC(=O)[CH]NC(=O)c1ccccc1 + [SH]", "bond_dissociation_enthalpy_ev": 2.599}
{"bond": "C-N", "radicals_formed": "NC(=O)[CH]S + [NH]C(=O)c1ccccc1", "bond_dissociation_enthalpy_ev": 3.582}
{"bond": "C-N", "radicals_formed": "[NH]C(S)C(N)=O + O=[C]c1ccccc1", "bond_dissociation_enthalpy_ev": 4.196}
{"bond": "C-C", "radicals_formed": "NC(=O)C(S)N[C]=O + [c]1ccccc1", "bond_dissociation_enthalpy_ev": 4.481}
{"bond": "N-H", "radicals_formed": "[NH]C(=O)C(S)NC(=O)c1ccccc1 + [H]", "bond_dissociation_enthalpy_ev": 4.985}
{"bond": "C-H", "radicals_formed": "NC(=O)[C](S)NC(=O)c1ccccc1 + [H]", "bond_dissociation_enthalpy_ev": 3.570}
{"bond": "S-H", "radicals_formed": "NC(=O)C([S])NC(=O)c1ccccc1 + [H]", "bond_dissociation_enthalpy_ev": 3.845}
{"bond": "N-H", "radicals_formed": "NC(=O)C(S)[N]C(=O)c1ccccc1 + [H]", "bond_dissociation_enthalpy_ev": 4.675}
{"bond": "C-H", "radicals_formed": "NC(=O)C(S)NC(=O)c1[c]cccc1 + [H]", "bond_dissociation_enthalpy_ev": 4.831}
{"bond": "C-H", "radicals_formed": "NC(=O)C(S)NC(=O)c1c[c]ccc1 + [H]", "bond_dissociation_enthalpy_ev": 4.899}
{"bond": "C-H", "radicals_formed": "NC(=O)C(S)NC(=O)c1cc[c]cc1 + [H]", "bond_dissociation_enthalpy_ev": 4.895}

### NC(=O)CNC(=O)c1ccccc1

{"bond": "C-N", "radicals_formed": "[NH2] + O=[C]CNC(=O)c1ccccc1", "bond_dissociation_enthalpy_ev": 4.404}
{"bond": "C-C", "radicals_formed": "N[C]=O + [CH2]NC(=O)c1ccccc1", "bond_dissociation_enthalpy_ev": 3.564}
{"bond": "C-N", "radicals_formed": "[CH2]C(N)=O + [NH]C(=O)c1ccccc1", "bond_dissociation_enthalpy_ev": 4.026}
{"bond": "C-N", "radicals_formed": "[NH]CC(N)=O + O=[C]c1ccccc1", "bond_dissociation_enthalpy_ev": 4.152}
{"bond": "C-C", "radicals_formed": "NC(=O)CN[C]=O + [c]1ccccc1", "bond_dissociation_enthalpy_ev": 4.440}
{"bond": "N-H", "radicals_formed": "[NH]C(=O)CNC(=O)c1ccccc1 + [H]", "bond_dissociation_enthalpy_ev": 4.929}
{"bond": "C-H", "radicals_formed": "NC(=O)[CH]NC(=O)c1ccccc1 + [H]", "bond_dissociation_enthalpy_ev": 3.659}
{"bond": "N-H", "radicals_formed": "NC(=O)C[N]C(=O)c1ccccc1 + [H]", "bond_dissociation_enthalpy_ev": 4.640}
{"bond": "C-H", "radicals_formed": "NC(=O)CNC(=O)c1[c]cccc1 + [H]", "bond_dissociation_enthalpy_ev": 4.805}
{"bond": "C-H", "radicals_formed": "NC(=O)CNC(=O)c1c[c]ccc1 + [H]", "bond_dissociation_enthalpy_ev": 4.899}
{"bond": "C-H", "radicals_formed": "NC(=O)CNC(=O)c1cc[c]cc1 + [H]", "bond_dissociation_enthalpy_ev": 4.900}

### NC(Br)NC(=O)c1ccccc1

{"bond": "C-N", "radicals_formed": "[NH2] + O=C(N[CH]Br)c1ccccc1", "bond_dissociation_enthalpy_ev": 3.760}
{"bond": "C-Br", "radicals_formed": "N[CH]NC(=O)c1ccccc1 + [Br]", "bond_dissociation_enthalpy_ev": 2.847}
{"bond": "C-N", "radicals_formed": "N[CH]Br + [NH]C(=O)c1ccccc1", "bond_dissociation_enthalpy_ev": 4.022}
{"bond": "C-C", "radicals_formed": "NC(Br)N[C]=O + [c]1ccccc1", "bond_dissociation_enthalpy_ev": 4.444}
{"bond": "C-H", "radicals_formed": "N[C](Br)NC(=O)c1ccccc1 + [H]", "bond_dissociation_enthalpy_ev": 3.968}
{"bond": "C-H", "radicals_formed": "NC(Br)NC(=O)c1[c]cccc1 + [H]", "bond_dissociation_enthalpy_ev": 4.826}
{"bond": "C-H", "radicals_formed": "NC(Br)NC(=O)c1c[c]ccc1 + [H]", "bond_dissociation_enthalpy_ev": 4.902}
{"bond": "C-H", "radicals_formed": "NC(Br)NC(=O)c1cc[c]cc1 + [H]", "bond_dissociation_enthalpy_ev": 4.902}